**Calculated electron affinities of radicals (isolated molecules, 298.15 K, ±1.8 kJ/mol)**

radical: anion; electron affinity (kJ/mol)
- CC([O])=C=O: CC([O-])=C=O; 117
- CCC(=C=O)CB([O])O: CCC(=C=O)CB([O-])O; 295